Conformers, computed (gas phase, atoms numbered as in the SMILES, hydrogens last, ±0.1 kcal/mol):

NC(=O)[C@@H]1C[C@@H]1/C=C/Br

conformer  shape                                                   energy above the lowest (kcal/mol)
1          H10-N1-C2-O3 8°; N1-C2-C4-C5 -162°; C5-C6-C7-C8 147°    0.00
2          H10-N1-C2-O3 167°; N1-C2-C4-C5 -177°; C5-C6-C7-C8 -1°   1.98
3          H10-N1-C2-O3 168°; N1-C2-C4-C5 -16°; C5-C6-C7-C8 -117°  4.38
4          H10-N1-C2-O3 5°; N1-C2-C4-C5 -21°; C5-C6-C7-C8 27°      4.42

17
NC(=O)[C@@H]1C[C@@H]1/C=C/Br conformer 1, 0.00 kcal/mol
N 0.70 2.29 -1.34
C 0.84 1.38 -0.34
O 1.93 0.91 -0.04
C -0.42 1.02 0.36
C -0.30 0.35 1.70
C -0.76 -0.47 0.54
C 0.11 -1.51 -0.03
C -0.40 -2.62 -0.56
Br 0.68 -3.99 -1.27
H 1.50 2.49 -1.91
H -0.21 2.55 -1.67
H -1.27 1.67 0.20
H 0.71 0.19 2.04
H -1.02 0.61 2.46
H -1.82 -0.68 0.49
H 1.18 -1.35 0.00
H -1.46 -2.83 -0.63

17
NC(=O)[C@@H]1C[C@@H]1/C=C/Br conformer 2, 1.98 kcal/mol
N 1.10 1.92 1.29
C 0.42 0.75 1.19
O 0.79 -0.27 1.75
C -0.82 0.81 0.35
C -1.65 -0.43 0.28
C -0.86 -0.04 -0.93
C 0.33 -0.77 -1.42
C 0.86 -1.85 -0.84
Br 2.40 -2.68 -1.52
H 0.89 2.68 0.67
H 2.00 1.89 1.73
H -1.30 1.78 0.29
H -1.29 -1.25 0.88
H -2.72 -0.31 0.23
H -1.42 0.44 -1.72
H 0.80 -0.37 -2.30
H 0.48 -2.31 0.06

17
NC(=O)[C@@H]1C[C@@H]1/C=C/Br conformer 3, 4.38 kcal/mol
N -1.19 1.66 0.61
C -0.08 1.06 1.10
O 0.04 0.79 2.28
C 1.00 0.72 0.12
C 0.81 0.69 -1.37
C 1.00 -0.60 -0.62
C -0.13 -1.57 -0.53
C -0.70 -1.91 0.62
Br -2.12 -3.15 0.70
H -1.21 2.03 -0.32
H -1.89 1.94 1.26
H 1.97 1.02 0.49
H 1.61 1.05 -1.99
H -0.18 0.86 -1.76
H 1.97 -1.06 -0.72
H -0.47 -2.03 -1.45
H -0.43 -1.50 1.58

17
NC(=O)[C@@H]1C[C@@H]1/C=C/Br conformer 4, 4.42 kcal/mol
N -0.05 0.95 -1.93
C 0.62 -0.18 -1.56
O 1.77 -0.39 -1.90
C -0.12 -1.15 -0.70
C -1.32 -0.78 0.14
C 0.01 -1.02 0.80
C 0.80 0.10 1.37
C 0.26 1.23 1.81
Br 1.29 2.64 2.50
H 0.41 1.59 -2.55
H -1.04 1.02 -1.80
H -0.06 -2.16 -1.08
H -2.09 -1.53 0.26
H -1.67 0.23 0.10
H 0.13 -1.96 1.32
H 1.88 -0.03 1.41
H -0.80 1.43 1.81

NC(=O)[C@@H]1C[C@H]1/C=C/Br

conformer  shape                                                    energy above the lowest (kcal/mol)
1          H10-N1-C2-O3 4°; N1-C2-C4-C5 -149°; C5-C6-C7-C8 -151°    0.00
2          H10-N1-C2-O3 -176°; N1-C2-C4-C5 -149°; C5-C6-C7-C8 -25°  0.88
3          H10-N1-C2-O3 -175°; N1-C2-C4-C5 -146°; C5-C6-C7-C8 96°   1.41

17
NC(=O)[C@@H]1C[C@H]1/C=C/Br conformer 1, 0.00 kcal/mol
N -2.03 1.89 1.03
C -1.03 1.03 1.31
O -0.36 1.11 2.32
C -0.80 -0.04 0.29
C -0.28 -1.35 0.80
C 0.65 -0.44 0.06
C 1.07 -0.76 -1.31
C 2.24 -0.38 -1.81
Br 2.77 -0.80 -3.57
H -2.19 2.66 1.66
H -2.53 1.86 0.16
H -1.45 -0.05 -0.57
H -0.61 -2.24 0.29
H -0.15 -1.43 1.86
H 1.35 0.10 0.68
H 0.38 -1.34 -1.92
H 2.97 0.19 -1.26

17
NC(=O)[C@@H]1C[C@H]1/C=C/Br conformer 2, 0.88 kcal/mol
N 0.72 -2.14 -2.00
C -0.21 -1.67 -1.13
O -1.35 -2.07 -1.11
C 0.28 -0.62 -0.20
C -0.35 -0.56 1.17
C -0.71 0.48 0.17
C -0.22 1.87 0.27
C 0.14 2.44 1.41
Br 0.78 4.21 1.51
H 1.68 -1.85 -1.97
H 0.45 -2.88 -2.62
H 1.32 -0.32 -0.27
H 0.29 -0.30 1.99
H -1.10 -1.32 1.37
H -1.67 0.34 -0.31
H -0.16 2.44 -0.65
H 0.10 1.95 2.37

17
NC(=O)[C@@H]1C[C@H]1/C=C/Br conformer 3, 1.41 kcal/mol
N 2.22 0.69 -1.61
C 1.84 0.15 -0.42
O 2.59 -0.54 0.25
C 0.44 0.44 -0.00
C 0.20 0.58 1.48
C -0.27 -0.65 0.77
C -1.71 -0.90 0.58
C -2.39 -0.58 -0.52
Br -4.23 -0.91 -0.70
H 1.62 1.31 -2.12
H 3.16 0.56 -1.91
H -0.15 1.06 -0.66
H -0.55 1.30 1.78
H 1.07 0.49 2.11
H 0.35 -1.52 0.94
H -2.23 -1.38 1.40
H -1.95 -0.12 -1.39

NC(=O)[C@@H]1C[C@H]1/C=C\Br

conformer  shape                                                    energy above the lowest (kcal/mol)
1          H10-N1-C2-O3 7°; N1-C2-C4-C5 -150°; C5-C6-C7-C8 -151°    0.00
2          H10-N1-C2-O3 -169°; N1-C2-C4-C5 -146°; C5-C6-C7-C8 -58°  2.08
3          H10-N1-C2-O3 -177°; N1-C2-C4-C5 -148°; C5-C6-C7-C8 36°   2.17
4          H10-N1-C2-O3 -12°; N1-C2-C4-C5 34°; C5-C6-C7-C8 -148°    2.84

17
NC(=O)[C@@H]1C[C@H]1/C=C\Br conformer 1, 0.00 kcal/mol
N -0.79 2.66 0.96
C 0.12 1.65 0.98
O 1.29 1.84 1.24
C -0.43 0.30 0.68
C 0.26 -0.87 1.32
C 0.47 -0.61 -0.14
C -0.17 -1.50 -1.12
C 0.27 -1.79 -2.34
Br 1.84 -1.07 -3.09
H -0.45 3.60 1.06
H -1.72 2.52 0.62
H -1.50 0.22 0.51
H -0.35 -1.71 1.60
H 1.09 -0.62 1.97
H 1.41 -0.17 -0.42
H -1.09 -1.98 -0.81
H -0.25 -2.46 -3.01

17
NC(=O)[C@@H]1C[C@H]1/C=C\Br conformer 2, 2.08 kcal/mol
N -0.79 2.25 1.93
C -1.12 1.12 1.25
O -2.11 0.47 1.50
C -0.16 0.72 0.19
C -0.74 0.06 -1.04
C 0.01 -0.77 -0.05
C 1.36 -1.29 -0.35
C 1.70 -2.07 -1.37
Br 0.48 -2.70 -2.65
H -0.07 2.86 1.60
H -1.47 2.61 2.58
H 0.72 1.33 0.05
H -0.25 0.27 -1.98
H -1.81 -0.05 -1.06
H -0.61 -1.37 0.60
H 2.16 -1.03 0.34
H 2.70 -2.42 -1.54

17
NC(=O)[C@@H]1C[C@H]1/C=C\Br conformer 3, 2.17 kcal/mol
N -2.66 -0.29 -1.11
C -1.89 -0.45 0.00
O -2.37 -0.62 1.11
C -0.42 -0.38 -0.23
C 0.45 -1.22 0.66
C 0.39 0.26 0.89
C 1.51 1.19 0.63
C 2.45 1.21 -0.31
Br 2.68 -0.02 -1.72
H -2.25 -0.19 -2.02
H -3.65 -0.35 -1.01
H -0.08 -0.21 -1.24
H -0.06 -1.83 1.39
H 1.34 -1.63 0.22
H -0.23 0.54 1.73
H 1.58 2.01 1.34
H 3.21 1.98 -0.33

17
NC(=O)[C@@H]1C[C@H]1/C=C\Br conformer 4, 2.84 kcal/mol
N -0.69 2.42 0.49
C 0.03 2.00 -0.59
O 0.66 2.78 -1.28
C -0.04 0.55 -0.93
C -1.28 -0.26 -0.70
C -0.08 -0.51 0.16
C 0.70 -1.73 -0.04
C 1.36 -2.42 0.89
Br 1.41 -1.94 2.71
H -0.52 3.37 0.79
H -1.00 1.77 1.19
H 0.55 0.31 -1.80
H -2.13 0.25 -0.25
H -1.53 -1.00 -1.44
H -0.11 -0.15 1.18
H 0.75 -2.12 -1.06
H 1.92 -3.32 0.67

O=C[C@@H]1C[C@H]1Oc1ccccc1

conformer  shape                                                  energy above the lowest (kcal/mol)
1          O1-C2-C3-C4 28°; C4-C5-O6-C7 152°; C5-O6-C7-C8 1°      0.00
2          O1-C2-C3-C4 29°; C4-C5-O6-C7 -84°; C5-O6-C7-C8 -179°   0.85
3          O1-C2-C3-C4 -151°; C4-C5-O6-C7 152°; C5-O6-C7-C8 176°  1.48
4          O1-C2-C3-C4 -145°; C4-C5-O6-C7 -84°; C5-O6-C7-C8 3°    2.15

CSCC=C=CF

conformer  shape                               energy above the lowest (kcal/mol)
1          C1-S2-C3-C4 -68°; S2-C3-C4-C5 109°  0.00
2          C1-S2-C3-C4 -67°; S2-C3-C4-C5 112°  0.32
3          C1-S2-C3-C4 70°; S2-C3-C4-C5 115°   2.02
4          C1-S2-C3-C4 172°; S2-C3-C4-C5 115°  2.04

14
CSCC=C=CF conformer 1, 0.00 kcal/mol
C -0.64 1.03 1.68
S 1.16 1.00 1.66
C 1.42 0.58 -0.09
C 0.96 -0.81 -0.39
C -0.11 -1.08 -1.09
C -1.17 -1.32 -1.82
F -2.40 -1.41 -1.27
H -1.05 0.06 1.40
H -0.93 1.27 2.70
H -1.01 1.80 1.01
H 2.49 0.68 -0.25
H 0.91 1.31 -0.71
H 1.53 -1.62 0.06
H -1.17 -1.48 -2.88

14
CSCC=C=CF conformer 2, 0.32 kcal/mol
C -0.82 -0.58 -1.86
S -1.56 0.98 -1.35
C -0.34 1.47 -0.09
C -0.37 0.55 1.09
C 0.60 -0.27 1.40
C 1.57 -1.10 1.66
F 2.59 -0.78 2.48
H 0.17 -0.42 -2.28
H -1.47 -0.99 -2.63
H -0.77 -1.28 -1.03
H -0.63 2.48 0.20
H 0.65 1.50 -0.54
H -1.27 0.56 1.69
H 1.65 -2.11 1.27

14
CSCC=C=CF conformer 3, 2.02 kcal/mol
C -0.27 1.92 -1.81
S -1.26 1.54 -0.36
C -0.97 -0.24 -0.25
C 0.43 -0.58 0.18
C 0.72 -1.17 1.31
C 0.99 -1.71 2.46
F 1.07 -3.05 2.63
H -0.44 2.97 -2.04
H -0.58 1.31 -2.66
H 0.79 1.78 -1.62
H -1.19 -0.68 -1.22
H -1.69 -0.62 0.48
H 1.23 -0.31 -0.49
H 1.17 -1.17 3.38

14
CSCC=C=CF conformer 4, 2.04 kcal/mol
C -1.56 -0.69 2.38
S -1.14 0.63 1.23
C -0.34 -0.39 -0.04
C -0.06 0.46 -1.25
C 1.14 0.74 -1.68
C 2.34 1.04 -2.08
F 3.01 0.29 -2.97
H -2.07 -0.22 3.22
H -0.66 -1.19 2.75
H -2.23 -1.41 1.92
H -1.02 -1.20 -0.31
H 0.59 -0.82 0.35
H -0.92 0.86 -1.77
H 2.91 1.90 -1.75

C=CO[C@@H](/C=C\NC(C)=O)c1ccc(C)cc1

conformer  shape                                                                                     energy above the lowest (kcal/mol)
1          C1-C2-O3-C4 -5°; C2-O3-C4-C5 75°; O3-C4-C5-C6 31°; C5-C6-N7-C8 179°; C6-N7-C8-C9 176°     0.00
2          C1-C2-O3-C4 -5°; C2-O3-C4-C5 75°; O3-C4-C5-C6 30°; C5-C6-N7-C8 179°; C6-N7-C8-C9 179°     0.02
3          C1-C2-O3-C4 2°; C2-O3-C4-C5 165°; O3-C4-C5-C6 4°; C5-C6-N7-C8 179°; C6-N7-C8-C9 -179°     0.33
4          C1-C2-O3-C4 168°; C2-O3-C4-C5 172°; O3-C4-C5-C6 2°; C5-C6-N7-C8 180°; C6-N7-C8-C9 177°    0.86
5          C1-C2-O3-C4 -175°; C2-O3-C4-C5 70°; O3-C4-C5-C6 30°; C5-C6-N7-C8 -179°; C6-N7-C8-C9 179°  1.66